# Electron affinities of radicals (computed, isolated molecules, 298.15 K, ±0.5 kcal/mol)

radical,anion,electron affinity (kcal/mol)
C=C[C](C=O)c1ccc(F)cc1,C=C[C-](C=O)c1ccc(F)cc1,51.1